**Deprotonation enthalpies (calculated, gas phase, 298.15 K, machine-learned potential, ±0.5 kcal/mol)**

**O=[N+]([O-])c1ccc(C(O)C=CC2CCC2)cc1**

ion formed: atom | deprotonation enthalpy (kcal/mol)
- O=[N+]([O-])c1ccc(C([O-])C=CC2CCC2)cc1: O | 354.8

**OB(O)C=CC(O)CCl**

- [O-]B(O)C=CC(O)CCl: O | 349.0

**OC(C=CC(F)F)c1cccs1**

- [O-]C(C=CC(F)F)c1cccs1: O | 353.3

**OC(C=CC1CC1)c1cccs1**

- [O-]C(C=CC1CC1)c1cccs1: O | 362.5

**OC(C=CC1CO1)C1CCC1**

- [O-]C(C=CC1CO1)C1CCC1: O | 366.3

**OC(C=CCF)CCl**

- [O-]C(C=CCF)CCl: O | 358.1